Geometry and vibrations (calculated, gas phase, Å, at the energy minimum):

O[C@@H](Br)[C@@H](O)CF, C3H6BrFO2:

13
O[C@@H](Br)[C@@H](O)CF
O -1.83 0.20 -0.35
C -0.68 -0.32 -0.87
Br -0.37 0.38 -2.72
C 0.55 0.06 -0.06
O 0.57 1.45 0.15
C 0.50 -0.57 1.31
F 0.50 -1.94 1.17
H -1.63 1.10 -0.07
H -0.79 -1.39 -1.01
H 1.45 -0.29 -0.59
H 0.75 1.87 -0.70
H 1.38 -0.28 1.89
H -0.40 -0.28 1.84

Frequencies (harmonic, cm-1): 74, 110, 181, 201, 266, 311, 399, 416, 470, 549, 686, 716, 850, 1039, 1054, 1095, 1102, 1161, 1224, 1242, 1282, 1303, 1386, 1390, 1443, 1464, 1520, 3072, 3083, 3146, 3172, 3749, 3793
Zero-point energy: 257 kJ/mol
Entropy at 298.15 K (vibrations below 60 cm^-1 counted as 60): 376.0 J/(mol K)
Rotational constants (GHz): 3.132, 0.890, 0.857

O[C@@H](CBr)[C@@H](O)OC(F)(F)F, C4H6BrF3O3:

17
O[C@@H](CBr)[C@@H](O)OC(F)(F)F
O -0.36 -0.98 -1.73
C 0.55 -0.68 -0.68
C 1.82 -0.23 -1.37
Br 3.23 0.07 -0.07
C -0.06 0.42 0.18
O -0.44 1.51 -0.57
O -1.21 -0.22 0.78
C -1.59 0.25 1.98
F -2.68 -0.40 2.35
F -1.86 1.56 1.97
F -0.65 0.06 2.91
H -1.11 -1.43 -1.34
H 0.75 -1.55 -0.06
H 2.17 -1.01 -2.04
H 1.68 0.70 -1.90
H 0.61 0.77 0.96
H -0.86 1.17 -1.37

Frequencies (harmonic, cm-1): 22, 41, 79, 87, 164, 170, 228, 275, 329, 362, 384, 393, 478, 516, 558, 632, 657, 676, 712, 737, 859, 893, 960, 1035, 1061, 1088, 1133, 1168, 1210, 1246, 1279, 1294, 1304, 1320, 1366, 1405, 1436, 1469, 1486, 3071, 3117, 3139, 3189, 3760, 3815
Zero-point energy: 303 kJ/mol
Entropy at 298.15 K (vibrations below 60 cm^-1 counted as 60): 452.4 J/(mol K)
Rotational constants (GHz): 1.339, 0.372, 0.331

O[C@@H](CC(F)F)[C@@H](O)C(F)F, C5H8F4O2:

19
O[C@@H](CC(F)F)[C@@H](O)C(F)F
O -0.26 1.88 -0.82
C -0.12 0.47 -0.81
C 1.36 0.18 -0.63
C 1.94 0.72 0.65
F 3.29 0.56 0.63
F 1.48 0.00 1.72
C -1.06 -0.11 0.23
O -2.36 0.25 -0.21
C -0.94 -1.61 0.38
F -1.98 -2.06 1.15
F -1.03 -2.23 -0.82
H -1.20 2.07 -0.90
H -0.43 0.06 -1.78
H 1.55 -0.90 -0.67
H 1.89 0.65 -1.45
H 1.72 1.77 0.83
H -0.85 0.33 1.21
H -3.00 -0.10 0.42
H -0.01 -1.92 0.86

Frequencies (harmonic, cm-1): 51, 66, 78, 121, 165, 172, 244, 272, 316, 341, 355, 421, 438, 453, 504, 551, 564, 679, 803, 849, 914, 943, 1014, 1078, 1105, 1123, 1130, 1146, 1153, 1198, 1239, 1247, 1289, 1353, 1357, 1386, 1404, 1415, 1418, 1445, 1452, 1461, 1481, 3040, 3064, 3075, 3123, 3127, 3140, 3815, 3838
Zero-point energy: 373 kJ/mol
Entropy at 298.15 K (vibrations below 60 cm^-1 counted as 60): 442.1 J/(mol K)
Rotational constants (GHz): 1.555, 0.687, 0.583